## Calculated vibrations (gas phase, harmonic)

### OCC[C@H]1C=C[C@@H](CCl)C=C1, C9H13ClO

Frequencies (harmonic, cm-1): 24, 56, 96, 150, 155, 210, 252, 285, 327, 374, 433, 467, 490, 539, 582, 634, 724, 757, 780, 820, 826, 890, 921, 935, 979, 1002, 1002, 1015, 1054, 1071, 1090, 1118, 1130, 1186, 1191, 1197, 1223, 1240, 1275, 1301, 1338, 1367, 1380, 1394, 1400, 1422, 1438, 1448, 1477, 1490, 1516, 1682, 1729, 2996, 3010, 3014, 3031, 3078, 3082, 3100, 3143, 3146, 3153, 3167, 3182, 3802
Zero-point energy: 537.0 kJ/mol
Entropy at 298.15 K (vibrations below 60 cm^-1 counted as 60): 435.1 J/(mol K)
Rotational constants (GHz): 1.527, 0.596, 0.518

### OCC[C@H]1C=C[C@H](Cc2ccccc2)C=C1, C15H18O

Frequencies (harmonic, cm-1): 23, 32, 47, 62, 85, 131, 150, 200, 262, 274, 331, 355, 388, 411, 432, 447, 468, 502, 520, 582, 593, 629, 667, 711, 724, 757, 762, 818, 825, 847, 859, 890, 919, 929, 943, 974, 987, 995, 1002, 1004, 1016, 1019, 1047, 1051, 1067, 1079, 1101, 1117, 1131, 1170, 1185, 1190, 1197, 1199, 1223, 1234, 1238, 1290, 1304, 1326, 1343, 1366, 1367, 1381, 1395, 1404, 1422, 1437, 1448, 1477, 1486, 1493, 1514, 1533, 1632, 1654, 1680, 1728, 2988, 2988, 3016, 3028, 3033, 3080, 3086, 3100, 3140, 3147, 3161, 3164, 3169, 3172, 3186, 3195, 3207, 3806
Zero-point energy: 772.4 kJ/mol
Entropy at 298.15 K (vibrations below 60 cm^-1 counted as 60): 506.7 J/(mol K)
Rotational constants (GHz): 1.214, 0.243, 0.233

### S[C@H]1C=C[C@@H]([C@@H]2CO2)C=C1, C8H10OS

Frequencies (harmonic, cm-1): 36, 74, 161, 163, 225, 270, 294, 335, 402, 506, 519, 561, 580, 673, 753, 761, 857, 867, 899, 918, 951, 974, 996, 1002, 1009, 1029, 1095, 1122, 1139, 1162, 1181, 1183, 1218, 1248, 1268, 1286, 1344, 1364, 1409, 1439, 1444, 1532, 1680, 1725, 2698, 3008, 3037, 3111, 3124, 3158, 3168, 3185, 3188, 3207
Zero-point energy: 421.9 kJ/mol
Entropy at 298.15 K (vibrations below 60 cm^-1 counted as 60): 405.0 J/(mol K)
Rotational constants (GHz): 2.640, 0.603, 0.582

### S[C@H]1C=C[C@H](c2ccccc2)C=C1, C12H12S

Frequencies (harmonic, cm-1): 23, 33, 81, 117, 202, 248, 256, 318, 328, 410, 417, 436, 543, 548, 579, 617, 632, 685, 710, 750, 756, 779, 858, 870, 900, 927, 929, 957, 987, 989, 999, 1001, 1005, 1019, 1021, 1050, 1099, 1117, 1172, 1182, 1198, 1216, 1222, 1247, 1264, 1336, 1338, 1357, 1366, 1404, 1440, 1488, 1530, 1633, 1651, 1678, 1722, 2699, 2999, 3036, 3161, 3162, 3169, 3173, 3184, 3186, 3186, 3195, 3207
Zero-point energy: 532.3 kJ/mol
Entropy at 298.15 K (vibrations below 60 cm^-1 counted as 60): 442.5 J/(mol K)
Rotational constants (GHz): 2.390, 0.322, 0.317